# Computed enthalpies of homolysis (isolated molecules, 298.15 K, from a machine-learned potential, ±1.9 kJ/mol)

## C=CCC(=N)OC

bond: radicals formed, enthalpy of homolysis (kJ/mol)
C-O: C=CCC(=N)[O] + [CH3], 333
C-C: [CH2]C=C + CO[C]=N, 335
C-H: C=C[CH]C(=N)OC + [H], 365
C-C: [CH]=C + [CH2]C(=N)OC, 396
N-H: C=CCC(=[N])OC + [H], 415
C-H: [CH2]OC(=N)CC=C + [H], 415
C-O: C=CC[C]=N + C[O], 416
C-H: C=[C]CC(=N)OC + [H], 454
C-H: [CH]=CCC(=N)OC + [H], 466

## C=CCC(C)=N

C-C: [CH2]C=C + C[C]=N, 306
C-H: C=C[CH]C(C)=N + [H], 333
C-C: C=CC[C]=N + [CH3], 375
N-H: C=CCC(C)=[N] + [H], 377
C-C: [CH]=C + [CH2]C(C)=N, 383
C-H: [CH2]C(=N)CC=C + [H], 389
C-H: C=[C]CC(C)=N + [H], 453
C-H: [CH]=CCC(C)=N + [H], 465

## CC#CC(=N)CC(F)F

C-C: [CH2]C(=N)C#CC + F[CH]F, 357
C-C: CC#C[C]=N + [CH2]C(F)F, 364
C-H: [CH2]C#CC(=N)CC(F)F + [H], 375
C-H: CC#CC(=N)[CH]C(F)F + [H], 386
N-H: CC#CC(=[N])CC(F)F + [H], 392
C-H: CC#CC(=N)C[C](F)F + [H], 425
C-F: CC#CC(=N)C[CH]F + [F], 506
C-C: [C]#CC + N=[C]CC(F)F, 516
C-C: [CH3] + [C]#CC(=N)CC(F)F, 530

## CC#CC(C)=N

C-C: CC#C[C]=N + [CH3], 363
C-H: [CH2]C#CC(C)=N + [H], 374
N-H: CC#CC(C)=[N] + [H], 389
C-H: [CH2]C(=N)C#CC + [H], 390
C-C: [C]#CC + C[C]=N, 513
C-C: [CH3] + [C]#CC(C)=N, 526

## CC#CCC(=N)C#N

C-C: [CH2]C#CC + N#C[C]=N, 321
C-H: CC#C[CH]C(=N)C#N + [H], 335
C-H: [CH2]C#CCC(=N)C#N + [H], 383
N-H: CC#CCC(=[N])C#N + [H], 395
C-C: [C]#CC + [CH2]C(=N)C#N, 473
C-C: CC#CC[C]=N + [C]#N, 482
C-C: [CH3] + [C]#CCC(=N)C#N, 531

## CC#CCC(=N)CCl

C-Cl: [CH2]C(=N)CC#CC + [Cl], 313
C-C: [CH2]C#CC + N=[C]CCl, 333
C-H: CC#C[CH]C(=N)CCl + [H], 340
C-C: CC#CC[C]=N + [CH2]Cl, 369
C-H: CC#CCC(=N)[CH]Cl + [H], 372
C-H: [CH2]C#CCC(=N)CCl + [H], 382
N-H: CC#CCC(=[N])CCl + [H], 385
C-C: [C]#CC + [CH2]C(=N)CCl, 483
C-C: [CH3] + [C]#CCC(=N)CCl, 528

## CC#CCC(=N)O

C-C: [CH2]C#CC + N=[C]O, 353
C-H: CC#C[CH]C(=N)O + [H], 353
C-H: [CH2]C#CCC(=N)O + [H], 383
N-H: CC#CCC(=[N])O + [H], 425
O-H: CC#CCC(=N)[O] + [H], 431
C-O: CC#CC[C]=N + [OH], 462
C-C: [C]#CC + [CH2]C(=N)O, 495
C-C: [CH3] + [C]#CCC(=N)O, 529

## CC#CCC(=N)[N+](=O)[O-]

C-N: CC#CC[C]=N + O=[N+][O-], 248
C-H: CC#C[CH]C(=N)[N+](=O)[O-] + [H], 341
C-C: [CH2]C#CC + N=[C][N+](=O)[O-], 357
C-H: [CH2]C#CCC(=N)[N+](=O)[O-] + [H], 383
N-H: CC#CCC(=[N])[N+](=O)[O-] + [H], 415
C-C: [C]#CC + [CH2]C(=N)[N+](=O)[O-], 472
C-C: [CH3] + [C]#CCC(=N)[N+](=O)[O-], 531